Geometry and vibrations, computed (gas phase, Å, at the energy minimum)

**CCC[C@H](C)OS(=O)(=O)O, C5H12O4S**

Frequencies (harmonic, cm-1): 45, 60, 80, 120, 174, 184, 238, 250, 263, 293, 331, 400, 430, 457, 486, 527, 568, 608, 744, 794, 862, 883, 900, 950, 978, 1010, 1059, 1086, 1152, 1163, 1178, 1208, 1240, 1277, 1300, 1336, 1370, 1403, 1420, 1423, 1424, 1473, 1480, 1498, 1502, 1509, 1511, 1517, 3029, 3036, 3038, 3051, 3064, 3074, 3088, 3112, 3120, 3130, 3152, 3791
Zero-point energy: 478 kJ/mol
Entropy at 298.15 K (vibrations below 60 cm^-1 counted as 60): 447.0 J/(mol K)
Rotational constants (GHz): 1.835, 0.729, 0.596

22
C5H12O4S
S 1.978 0.893 1.595
H -0.776 -0.620 -3.267
H 3.021 -0.594 0.549
H 0.942 -0.560 -1.444
H -0.219 -0.481 1.412
H -1.586 -1.958 -2.459
C -0.940 -0.033 -0.562
H 0.035 -2.176 -3.115
O 3.016 1.763 1.195
O 0.830 1.099 0.563
H -1.927 -0.480 -0.418
C -0.621 -1.472 -2.605
H -2.327 0.829 1.700
H -0.957 1.631 2.480
C -0.440 0.395 0.800
O 2.427 -0.599 1.309
C -0.032 -1.023 -1.276
O 1.459 0.868 2.910
C -1.377 1.332 1.523
H -1.559 2.219 0.918
H -1.083 0.858 -1.177
H 0.136 -1.889 -0.631

**Fc1ccc([C@H]2C[C@H]2/C=C/C(F)(F)F)cc1, C12H10F4**

Frequencies (harmonic, cm-1): 23, 23, 31, 89, 101, 125, 174, 199, 288, 316, 335, 367, 390, 423, 431, 452, 495, 511, 557, 583, 616, 646, 678, 692, 745, 829, 832, 840, 844, 858, 866, 895, 929, 960, 979, 999, 1007, 1034, 1069, 1079, 1114, 1132, 1144, 1170, 1176, 1189, 1222, 1256, 1267, 1290, 1314, 1321, 1323, 1338, 1399, 1429, 1440, 1498, 1556, 1640, 1660, 1733, 3146, 3153, 3171, 3179, 3183, 3190, 3195, 3216, 3217, 3240
Zero-point energy: 507 kJ/mol
Entropy at 298.15 K (vibrations below 60 cm^-1 counted as 60): 496.6 J/(mol K)
Rotational constants (GHz): 0.749, 0.277, 0.226

26
C12H10F4
C -1.491 0.760 -0.091
H 2.407 -1.052 2.643
C 2.135 -2.347 -0.478
C -2.443 1.254 0.699
F -4.614 0.557 1.219
H 1.468 0.928 1.461
H -1.339 -0.313 -0.124
H 2.326 -3.274 -0.998
H -0.790 2.653 -0.874
C 1.662 0.013 0.916
C 1.615 -1.234 -1.133
C 0.830 1.158 -1.141
C 1.372 -0.046 -0.449
C -0.153 1.039 -2.258
C 2.184 -1.084 1.587
C -3.320 0.392 1.536
H -0.503 0.048 -2.513
H -2.639 2.314 0.780
C 2.410 -2.247 0.871
H 1.400 -1.295 -2.191
F -3.046 -0.909 1.413
H 1.522 1.988 -1.212
H -0.083 1.726 -3.087
F 2.912 -3.315 1.513
C -0.615 1.587 -0.927
F -3.208 0.700 2.838

**Fc1ccc([C@H]2C[C@H]2/C=C\C(F)(F)F)cc1, C12H10F4**

Frequencies (harmonic, cm-1): 18, 31, 32, 63, 100, 136, 172, 234, 282, 301, 353, 369, 398, 424, 468, 481, 504, 529, 555, 582, 638, 650, 690, 721, 737, 760, 816, 832, 834, 854, 856, 892, 923, 961, 981, 994, 998, 1034, 1067, 1076, 1112, 1128, 1131, 1170, 1176, 1193, 1218, 1252, 1264, 1272, 1296, 1313, 1322, 1368, 1407, 1438, 1472, 1498, 1556, 1639, 1660, 1710, 3143, 3153, 3164, 3183, 3187, 3206, 3214, 3215, 3221, 3238
Zero-point energy: 508 kJ/mol
Entropy at 298.15 K (vibrations below 60 cm^-1 counted as 60): 496.1 J/(mol K)
Rotational constants (GHz): 1.070, 0.241, 0.213

26
C12H10F4
H -0.609 -2.976 -0.390
C 1.086 -1.105 -1.744
H -0.970 0.619 -1.261
H 0.126 -1.392 -2.150
H 0.383 0.521 1.859
H 2.129 0.797 -1.280
C -1.867 -2.571 1.295
C 1.168 3.331 -1.148
H -0.986 3.013 -1.275
H -2.508 -3.429 1.159
C -0.020 1.140 -1.226
F 0.834 4.619 -1.020
H 2.145 -1.132 0.175
F -3.117 -1.951 3.182
C 0.018 -1.198 0.630
C 1.178 -0.924 -0.265
C -0.803 -2.307 0.437
F 1.950 3.022 -0.100
C -0.244 -0.348 1.707
H -1.514 0.057 3.409
F 1.944 3.232 -2.239
H 1.943 -1.489 -2.274
C 1.180 0.295 -1.177
C -1.299 -0.594 2.574
C -2.092 -1.706 2.349
C -0.053 2.474 -1.225

**Fc1ccc([C@H]2C[C@@H]2/C=C/C(F)(F)F)cc1, C12H10F4**

Frequencies (harmonic, cm-1): 15, 27, 38, 68, 105, 122, 159, 202, 262, 306, 329, 373, 394, 423, 435, 447, 482, 506, 549, 576, 586, 643, 682, 704, 742, 830, 833, 839, 853, 864, 887, 918, 952, 961, 977, 980, 996, 1035, 1073, 1107, 1110, 1120, 1140, 1172, 1175, 1205, 1230, 1249, 1266, 1282, 1312, 1315, 1322, 1333, 1375, 1434, 1447, 1501, 1557, 1640, 1660, 1733, 3143, 3147, 3162, 3173, 3183, 3189, 3197, 3216, 3217, 3239
Zero-point energy: 507 kJ/mol
Entropy at 298.15 K (vibrations below 60 cm^-1 counted as 60): 501.6 J/(mol K)
Rotational constants (GHz): 1.467, 0.164, 0.153

26
C12H10F4
H 0.345 1.101 0.895
C -0.636 0.781 0.571
C 2.798 -3.024 -0.158
C -1.314 -0.261 1.433
H 2.069 -4.136 1.512
C 2.609 -1.988 -1.056
F -1.342 4.556 -2.066
H -0.789 -0.560 2.328
C -0.735 -0.662 0.116
C 1.882 -3.316 0.833
H 0.001 -2.757 1.691
C -1.073 3.056 -0.291
F -2.169 5.116 -0.163
F 3.911 -3.769 -0.255
H -2.436 1.484 -0.441
H 1.290 -0.406 -1.638
C -1.932 4.066 -0.964
H -1.450 -0.835 -0.679
C 0.505 -1.485 0.041
H -0.111 3.425 0.036
H -2.388 -0.207 1.525
H 3.352 -1.794 -1.814
C 1.455 -1.223 -0.948
C -1.457 1.796 -0.095
F -3.119 3.578 -1.336
C 0.732 -2.538 0.924